## Conformers of CO[C@H]1C[C@@H](C#N)C(=O)O1 (computed, isolated molecules, atoms numbered as in the SMILES, hydrogens last, ±0.004 eV)

{"conformer": "1", "shape": "C1-O2-C3-C4 175°", "energy_above_the_lowest_ev": 0.000}
{"conformer": "2", "shape": "C1-O2-C3-C4 -58°", "energy_above_the_lowest_ev": 0.109}
{"conformer": "3", "shape": "C1-O2-C3-C4 80°", "energy_above_the_lowest_ev": 0.188}